Isomers (calculated, isolated molecules, 298.15 K):

C5H7ClO5 (±0.5 kcal/mol)

isomer                     ΔH relative to the lowest isomer listed (kcal/mol)
COC(=O)[C@@H](O)C(=O)OCCl  10.6
COC(=O)COC(=O)[C@@H](O)Cl  7.2
COC(=O)COC(=O)OCCl         6.0
CC(=O)O[C@@H](O)C(=O)OCCl  2.2
CC(=O)OCOC(=O)[C@@H](O)Cl  1.5
CC(=O)OCOC(=O)OCCl         0.0

C6H7NO5 (±0.2 kcal/mol)

isomer                  ΔH relative to the lowest isomer listed (kcal/mol)
CC(=O)O/C=N/OC(=O)CC=O  1.2
CC(=O)O/C=N\OC(=O)CC=O  0.0

C8H13NO3 (±0.5 kcal/mol)

isomer                                ΔH relative to the lowest isomer listed (kcal/mol)
C=CO[C@@H](/C=C/[N+](=O)[O-])C(C)C    94.8
CC(C)(C)/C=C/[C@@H](C=O)[N+](=O)[O-]  79.7
CC(=O)O/C=C/N(C)C[C@@H]1CO1           48.3
C=CO[C@@H](/C=C/CN)C(=O)OC            39.2
C=CO[C@@H](/C=C/COC)C(N)=O            38.4
C=CO[C@@H](/C=C/C(N)=O)COC            36.9
COC(=O)/C=C/[C@@H](C=O)N(C)C          31.4
COC(=O)[C@@H](C=O)/C=C/N(C)C          27.4
C=CO[C@@H](/C=C\NC(C)=O)CO            25.4
COC[C@@H](C=O)/C=C\NC(C)=O            20.1
CC(=O)/C=C/N(C)COC(C)=O               7.2
CC(=O)C/C=C\[C@@H](O)NC(C)=O          0.0

C14H24N4O4S2 (±1 kcal/mol)

isomer                                                                 ΔH relative to the lowest isomer listed (kcal/mol)
CCO[C@@]1(S(=O)(=O)c2nc(N(C)C)n(CN)c2C(C)=O)CCSC1                      16.8
COc1nsnc1C(=O)OC[C@@H](CCO)[C@@H](N)C[C@H]1NCCCS1                      9.6
NC(=O)[C@@]12CNC[C@@H]1[C@H](NS(=O)(=O)[C@@H]1C[C@H]3NCCC[C@H]3CS1)O2  0.0